## Conformers, calculated (gas phase, atoms numbered as in the SMILES, hydrogens last, machine-learned potential, ±0.4 kJ/mol)

### NC(=O)c1cc(Cl)cc(B(O)O)c1

conformer: shape, energy above the lowest (kJ/mol)
1: H14-N1-C2-O3 -163°; N1-C2-C4-C5 -167°; C8-C9-B10-O11 -180°; C9-B10-O11-H18 179°; C9-B10-O12-H19 -180°, 0.00
2: H14-N1-C2-O3 -159°; N1-C2-C4-C5 21°; C8-C9-B10-O11 0°; C9-B10-O11-H18 -180°; C9-B10-O12-H19 -180°, 2.30

### NC(=O)c1cc(Cl)cc(C(=O)N(C(=O)O)c2nnn[nH]2)c1

1: H22-N1-C2-O3 -157°; N1-C2-C4-C5 -154°; C8-C9-C10-O11 -29°; C9-C10-N12-C13 -37°; C10-N12-C13-O14 -11°; hydrogen bond O15-H···N17 1.68 Å; hydrogen bond N20-H···O11 2.04 Å, 0.00
2: H22-N1-C2-O3 9°; N1-C2-C4-C5 -22°; C8-C9-C10-O11 -37°; C9-C10-N12-C13 156°; C10-N12-C13-O14 -168°; hydrogen bond O15-H···O11 1.64 Å, 0.00
3: H22-N1-C2-O3 9°; N1-C2-C4-C5 -23°; C8-C9-C10-O11 -36°; C9-C10-N12-C13 -37°; C10-N12-C13-O14 -11°; hydrogen bond O15-H···N17 1.70 Å; hydrogen bond N20-H···O11 2.05 Å, 1.30
4: H22-N1-C2-O3 -160°; N1-C2-C4-C5 18°; C8-C9-C10-O11 -138°; C9-C10-N12-C13 36°; C10-N12-C13-O14 10°; hydrogen bond O15-H···N17 1.69 Å; hydrogen bond N20-H···O11 2.04 Å, 4.70

### NC(=O)c1cc(N)cc(Cl)c1

1: H12-N1-C2-O3 -161°; N1-C2-C4-C5 -160°; C5-C6-N7-H15 -156°, 0.00
2: H12-N1-C2-O3 -10°; N1-C2-C4-C5 23°; C5-C6-N7-H15 27°, 3.31

18
NC(=O)c1cc(N)cc(Cl)c1 conformer 1, 0.00 kJ/mol
N 1.3527 -0.1595 -2.8577
C 1.6552 -0.0802 -1.5300
O 2.8008 -0.0078 -1.1289
C 0.4886 -0.1116 -0.5900
C 0.6952 0.3930 0.6870
C -0.3409 0.4011 1.6207
N -0.1566 0.9688 2.8759
C -1.5886 -0.1135 1.2576
C -1.7685 -0.6268 -0.0163
Cl -3.3117 -1.2907 -0.4385
C -0.7504 -0.6348 -0.9586
H 0.4320 0.0717 -3.1787
H 2.1185 -0.0182 -3.4919
H 1.6748 0.7750 0.9392
H -0.7705 0.6239 3.5940
H 0.8004 1.0055 3.1834
H -2.4103 -0.1164 1.9601
H -0.9207 -1.0793 -1.9272

18
NC(=O)c1cc(N)cc(Cl)c1 conformer 2, 3.31 kJ/mol
N -1.3210 2.2368 1.4776
C -0.7438 1.0743 1.9089
O -0.6299 0.8056 3.0880
C -0.2354 0.1629 0.8342
C 0.1004 0.6299 -0.4328
C 0.5750 -0.2511 -1.4067
N 0.8729 0.2056 -2.6888
C 0.6914 -1.6066 -1.0971
C 0.3568 -2.0482 0.1749
Cl 0.5253 -3.7321 0.5377
C -0.0990 -1.1845 1.1571
H -1.7838 2.7775 2.1866
H -1.6951 2.2852 0.5483
H 0.0317 1.6848 -0.6647
H 1.1351 1.1758 -2.7357
H 1.5152 -0.3748 -3.2011
H 1.0440 -2.3117 -1.8367
H -0.3398 -1.5293 2.1504